Bonds broken and formed (calculated, isolated molecules, 298.15 K, bond dissociation enthalpies in kcal/mol, machine-learned potential, ±0.6 kcal/mol):

NNc1cc(F)ccc1[N+](=O)[O-] + CCl (chloromethane) -> C (methane) + NNc1cc(F)c(Cl)cc1[N+](=O)[O-]: ΔH -1.2 kcal/mol
  broken: H-C in NNc1cc(F)ccc1[N+](=O)[O-] 116.9, C-Cl in CCl (chloromethane) 83.6
  formed: H-C in C (methane) 104.7, C-Cl in NNc1cc(F)c(Cl)cc1[N+](=O)[O-] 97.0